# Conformers, computed (gas phase, atoms numbered as in the SMILES, hydrogens last, ±0.4 kJ/mol)

## O=C(O)C/C=N\OC(=O)CCCl

conformer: shape, energy above the lowest (kJ/mol)
- 1: O1-C2-O3-H13 0°; O1-C2-C4-C5 -1°; C2-C4-C5-N6 -180°; C5-N6-O7-C8 179°; N6-O7-C8-O9 180°, 0.0
- 2: O1-C2-O3-H13 0°; O1-C2-C4-C5 -2°; C2-C4-C5-N6 -178°; C5-N6-O7-C8 -180°; N6-O7-C8-O9 -176°, 3.1
- 3: O1-C2-O3-H13 0°; O1-C2-C4-C5 -3°; C2-C4-C5-N6 -178°; C5-N6-O7-C8 177°; N6-O7-C8-O9 175°, 3.1
- 4: O1-C2-O3-H13 0°; O1-C2-C4-C5 4°; C2-C4-C5-N6 179°; C5-N6-O7-C8 -179°; N6-O7-C8-O9 1°, 3.8
- 5: O1-C2-O3-H13 0°; O1-C2-C4-C5 -3°; C2-C4-C5-N6 -175°; C5-N6-O7-C8 -177°; N6-O7-C8-O9 3°, 4.7

## S[C@H]1CO[C@H](SCc2cccc(/C=N/[C@H]3NCCCS3)n2)C1

- 1: H23-S1-C2-C3 -52°; O4-C5-S6-C7 57°; C5-S6-C7-C8 67°; S6-C7-C8-C9 -97°; C11-C12-C13-N14 -2°; N14 on C15 axial, 0.0
- 2: H23-S1-C2-C3 92°; O4-C5-S6-C7 -60°; C5-S6-C7-C8 -76°; S6-C7-C8-C9 -54°; C11-C12-C13-N14 7°; N14 on C15 equatorial, 2.1
- 3: H23-S1-C2-C3 -60°; O4-C5-S6-C7 61°; C5-S6-C7-C8 67°; S6-C7-C8-C9 55°; C11-C12-C13-N14 -1°; N14 on C15 equatorial, 3.8
- 4: H23-S1-C2-C3 -49°; O4-C5-S6-C7 62°; C5-S6-C7-C8 -179°; S6-C7-C8-C9 -76°; C11-C12-C13-N14 -1°; N14 on C15 axial, 7.4
- 5: H23-S1-C2-C3 -49°; O4-C5-S6-C7 -177°; C5-S6-C7-C8 -63°; S6-C7-C8-C9 -87°; C11-C12-C13-N14 -3°; N14 on C15 axial, 10.7